Calculated acidities (isolated molecules, 298.15 K, ±0.02 eV)

CSCN(C)C(=O)CN:

{"ion_formed": "CSCN(C)C(=O)[CH-]N", "atom": "C", "deprotonation_enthalpy_ev": 15.939}
{"ion_formed": "CSCN(C)C(=O)C[NH-]", "atom": "N", "deprotonation_enthalpy_ev": 16.530}

CC(=O)CNC(=O)NCc1ccccc1:

{"ion_formed": "CC(=O)[CH-]NC(=O)NCc1ccccc1", "atom": "C", "deprotonation_enthalpy_ev": 15.039}
{"ion_formed": "CC(=O)C[N-]C(=O)NCc1ccccc1", "atom": "N", "deprotonation_enthalpy_ev": 15.147}
{"ion_formed": "CC(=O)CNC(=O)[N-]Cc1ccccc1", "atom": "N", "deprotonation_enthalpy_ev": 15.187}
{"ion_formed": "[CH2-]C(=O)CNC(=O)NCc1ccccc1", "atom": "C", "deprotonation_enthalpy_ev": 15.198}

NCc1csc(Br)n1:

{"ion_formed": "[NH-]Cc1csc(Br)n1", "atom": "N", "deprotonation_enthalpy_ev": 16.848}

CC(=O)OC1COC(C2CC2)C1:

{"ion_formed": "[CH2-]C(=O)OC1COC(C2CC2)C1", "atom": "C", "deprotonation_enthalpy_ev": 15.931}